Computed tautomeric equilibria (isolated molecules, 298.15 K, ±2 kJ/mol)

| tautomer A | tautomer B | ΔH (A to B) (kJ/mol) | ΔG (A to B) (kJ/mol) | B at equilibrium (%) |
| --- | --- | --- | --- | --- |
| Nc1c[nH]c(Cc2ccccc2)n1 | N=C1CN=C(Cc2ccccc2)N1 | 24.6 | 25.0 | <1 |
| Nc1c[nH]c(Cc2ccccc2)n1 | NC1=NC(Cc2ccccc2)=NC1 | 17.0 | 17.3 | <1 |
| Nc1c[nH]c(Cc2ccccc2)n1 | N=C1CNC(Cc2ccccc2)=N1 | 30.9 | 32.1 | <1 |
| Nc1c[nH]c(Cc2ccccc2)n1 | NC1=CNC(=Cc2ccccc2)N1 | 98.4 | 99.4 | <1 |